Calculated reaction energies (isolated molecules, 298.15 K, ±2 to 4 kJ/mol)

reaction	ΔH (kJ/mol)	ΔG (kJ/mol)
NC(=O)C1CCC=CC1Cc1ccccc1 + ClCl ⇌ NC(=O)C1CCC=CC1Cc1ccc(Cl)cc1 + Cl	-123.6	-120.9
NC(=O)C1CCC=CC1Cc1ccccc1 + Br ⇌ NC(=O)C1CCCC(Br)C1Cc1ccccc1	-74.7	-28.5
NC(=O)C1CCC=CC1Cc1ccccc1 + [H][H] ⇌ NC(=O)C1CCCCC1Cc1ccccc1	-119.3	-87.1
NC(=O)C1CCC=CC1Cc1ccccc1 + O ⇌ NC(=O)C1CCC(O)CC1Cc1ccccc1	-40.6	3.0
NC(=O)C1CCC=CC1Cc1ccccc1 + O[N+](=O)[O-] ⇌ NC(=O)C1CCC=CC1Cc1ccccc1[N+](=O)[O-] + O	-121.3	-112.0
NC(=O)C1CCC=CC1Cc1ccccc1 + Br ⇌ NC(=O)C1CCC(Br)CC1Cc1ccccc1	-76.9	-30.3
NC(=O)C1CCC=CC1Cc1ccccc1 + O[N+](=O)[O-] ⇌ NC(=O)C1CCC=CC1Cc1ccc([N+](=O)[O-])cc1 + O	-130.7	-128.1
NC(=O)C1CCC=CC1Cc1ccccc1 + O ⇌ N + O=C(O)C1CCC=CC1Cc1ccccc1	4.2	1.8
NC1C=CCCC1c1ccc(C(F)(F)F)cc1 + Br ⇌ NC1C(Br)CCCC1c1ccc(C(F)(F)F)cc1	-82.3	-33.9
NC1C=CCCC1c1ccc(C(F)(F)F)cc1 + ClCl ⇌ NC1C=CCCC1c1ccc(C(F)(F)F)c(Cl)c1 + Cl	-110.1	-106.5
NC1C=CCCC1c1ccc(C(F)(F)F)cc1 + ClCl ⇌ NC1C=CCCC1(Cl)c1ccc(C(F)(F)F)cc1 + Cl	-125.9	-120.1
NC1C=CCCC1c1ccc(C(F)(F)F)cc1 + ClCl ⇌ NC1C=CCC(Cl)C1c1ccc(C(F)(F)F)cc1 + Cl	-128.9	-125.7
NC1C=CCCC1c1ccc(C(F)(F)F)cc1 + ClCl ⇌ NC1C=CCCC1c1ccc(C(F)(F)F)cc1Cl + Cl	-118.0	-114.7
NC1C=CCCC1c1ccc(C(F)(F)F)cc1 + [H][H] ⇌ NC1CCCCC1c1ccc(C(F)(F)F)cc1	-123.1	-84.9
NC1C=CCCC1c1ccc(C(F)(F)F)cc1 + O[N+](=O)[O-] ⇌ NC1C=CCCC1c1ccc(C(F)(F)F)cc1[N+](=O)[O-] + O	-108.6	-99.4
NC1C=CCCC1c1ccc(C(F)(F)F)cc1 + BrBr ⇌ NC1C(c2ccc(C(F)(F)F)cc2)CCC(Br)C1Br	-123.8	-71.2
NC1C=CCCC1c1ccc([N+](=O)[O-])cc1 + O[N+](=O)[O-] ⇌ NC1C=CCCC1c1ccc([N+](=O)[O-])c([N+](=O)[O-])c1 + O	-80.6	-74.0
NC1C=CCCC1c1ccc([N+](=O)[O-])cc1 + Cl ⇌ NC1CC(Cl)CCC1c1ccc([N+](=O)[O-])cc1	-70.2	-22.9
NC1C=CCCC1c1ccc([N+](=O)[O-])cc1 + 3 [H][H] ⇌ Nc1ccc(C2CCC=CC2N)cc1 + 2 O	-454.9	-442.0
NC1C=CCCC1c1ccc([N+](=O)[O-])cc1 + ClCl ⇌ NC1C=CC(Cl)CC1c1ccc([N+](=O)[O-])cc1 + Cl	-128.9	-126.2
NC1C=CCCC1c1ccc([N+](=O)[O-])cc1 + Br ⇌ NC1C(Br)CCCC1c1ccc([N+](=O)[O-])cc1	-82.0	-33.7
NC1C=CCCC1c1ccc([N+](=O)[O-])cc1 + ClCl ⇌ NC1C=CCCC1c1ccc([N+](=O)[O-])c(Cl)c1 + Cl	-93.3	-90.6
NC1C=CCCC1c1ccc([N+](=O)[O-])cc1 + BrBr ⇌ NC1C(c2ccc([N+](=O)[O-])cc2)CCC(Br)C1Br	-127.4	-74.5
NC1C=CCCC1c1ccc([N+](=O)[O-])cc1 + ClCl ⇌ NC1C=CCCC1(Cl)c1ccc([N+](=O)[O-])cc1 + Cl	-125.0	-119.2
NC1CCC=CC1Cl + O ⇌ NC1CCC=CC1O + Cl	20.2	24.3
NC1CCC=CC1Cl + [H][H] ⇌ NC1CCCCC1Cl	-123.7	-85.6
NC1CCC=CC1Cl + O ⇌ NC1CCC(O)CC1Cl	-46.0	2.1
NC1CCC=CC1Cl + BrBr ⇌ NC1CCC(Br)C(Br)C1Cl	-119.1	-69.0
NC1CCC=CC1Cl ⇌ NC1=CC=CCC1 + Cl	34.1	-11.5
NC1CCC=CC1Cl + Cl ⇌ NC1CCCC(Cl)C1Cl	-63.0	-15.5
NC1CCC=CC1Cl + Br ⇌ NC1CCC(Br)CC1Cl	-76.8	-30.6
NC1CCC=CC1Cl + ClCl ⇌ NC1C(Cl)C=CCC1Cl + Cl	-129.9	-127.3
NCC1C=CCCC1 + [H][H] ⇌ NCC1CCCCC1	-118.9	-81.3
NCC1C=CCCC1 + O ⇌ NCC1CCCC(O)C1	-45.9	1.9
NCC1C=CCCC1 + Br ⇌ NCC1CCCCC1Br	-79.5	-32.5
NCC1C=CCCC1 + Br ⇌ NCC1CCCC(Br)C1	-78.2	-32.4
NCC1C=CCCC1 + O ⇌ NCC1CCCCC1O	-58.8	-7.8
NCC1C=CCCC1 + C ⇌ CC1C=CCCC1 + CN	18.5	10.4
NCC1C=CCCC1 + Cl ⇌ NCC1CCCCC1Cl	-71.9	-24.3
NCC1C=CCCC1 + Cl ⇌ NCC1CCCC(Cl)C1	-70.2	-24.3
NCC1CC=CCC1 + Br ⇌ NCC1CCC(Br)CC1	-77.6	-31.7
NCC1CC=CCC1 + C ⇌ CC1CC=CCC1 + CN	17.4	9.5
NCC1CC=CCC1 + ClCl ⇌ NC(Cl)C1CC=CCC1 + Cl	-151.8	-149.0
NCC1CC=CCC1 + ClCl ⇌ NCC1CC=CC(Cl)C1 + Cl	-132.6	-130.5
NCC1CC=CCC1 + [H][H] ⇌ NCC1CCCCC1	-117.8	-80.0
NCC1CC=CCC1 + Cl ⇌ NCC1CCC(Cl)CC1	-69.7	-23.8
NCC1CC=CCC1 + BrBr ⇌ NCC1CCC(Br)C(Br)C1	-132.6	-83.2
NCC1CC=CCC1 + O ⇌ NCC1CCC(O)CC1	-44.5	3.4
Nc1ccc(C2C=CCCC2CO)cc1 + O[N+](=O)[O-] ⇌ Nc1ccc(C2C=CCCC2CO)c([N+](=O)[O-])c1 + O	-123.5	-114.5
Nc1ccc(C2C=CCCC2CO)cc1 + BrBr ⇌ Nc1ccc(C2C(CO)CCC(Br)C2Br)cc1	-125.3	-75.0
Nc1ccc(C2C=CCCC2CO)cc1 + [H][H] ⇌ Nc1ccc(C2CCCCC2CO)cc1	-118.9	-81.1
Nc1ccc(C2C=CCCC2CO)cc1 + ClCl ⇌ Nc1ccc(C2C=CCC(Cl)C2CO)cc1 + Cl	-134.0	-132.1
Nc1ccc(C2C=CCCC2CO)cc1 + C ⇌ CC1CCC=CC1c1ccc(N)cc1 + CO	23.6	14.0
Nc1ccc(C2C=CCCC2CO)cc1 + Cl ⇌ Nc1ccc(C2CC(Cl)CCC2CO)cc1	-68.7	-21.8
Nc1ccc(C2C=CCCC2CO)cc1 + ClCl ⇌ Nc1ccc(C2C=CCCC2CO)cc1Cl + Cl	-129.4	-126.4
Nc1ccc(C2C=CCCC2CO)cc1 + ClCl ⇌ Nc1ccc(C2C=CCCC2CO)c(Cl)c1 + Cl	-123.7	-121.6
Nc1ccc(C2CCC=CC2[SiH3])cc1 + Br ⇌ Nc1ccc(C2CCCC(Br)C2[SiH3])cc1	-74.8	-25.5
Nc1ccc(C2CCC=CC2[SiH3])cc1 + O ⇌ Nc1ccc(C2CCCC(O)C2[SiH3])cc1	-42.1	7.6
Nc1ccc(C2CCC=CC2[SiH3])cc1 + O[N+](=O)[O-] ⇌ Nc1ccc(C2CCC=CC2[SiH3])c([N+](=O)[O-])c1 + O	-117.2	-110.2
Nc1ccc(C2CCC=CC2[SiH3])cc1 + ClCl ⇌ Nc1ccc(C2CC(Cl)C=CC2[SiH3])cc1 + Cl	-131.2	-128.5
Nc1ccc(C2CCC=CC2[SiH3])cc1 + Br ⇌ Nc1ccc(C2CCC(Br)CC2[SiH3])cc1	-75.8	-27.5
Nc1ccc(C2CCC=CC2[SiH3])cc1 + [H][H] ⇌ Nc1ccc(C2CCCCC2[SiH3])cc1	-116.3	-78.3
Nc1ccc(C2CCC=CC2[SiH3])cc1 + O[N+](=O)[O-] ⇌ Nc1ccc(C2CCC=CC2[SiH3])cc1[N+](=O)[O-] + O	-136.7	-128.6
Nc1ccc(C2CCC=CC2[SiH3])cc1 + BrBr ⇌ Nc1ccc(C2CCC(Br)C(Br)C2[SiH3])cc1	-131.8	-79.1
O=C(O)C1C=CCCC1C1CO1 + ClCl ⇌ O=C(O)C1C=CCCC1C1OC1Cl + Cl	-134.0	-132.3
O=C(O)C1C=CCCC1C1CO1 + Br ⇌ O=C(O)C1C(Br)CCCC1C1CO1	-74.5	-28.3
O=C(O)C1C=CCCC1C1CO1 + Cl ⇌ O=C(O)C1C(Cl)CCCC1C1CO1	-66.6	-20.7
O=C(O)C1C=CCCC1C1CO1 + BrBr ⇌ O=C(O)C1C(Br)C(Br)CCC1C1CO1	-123.5	-74.2
O=C(O)C1C=CCCC1C1CO1 + C ⇌ CC1C=CCCC1C1CO1 + O=CO	34.5	25.5
O=C(O)C1C=CCCC1C1CO1 + [H][H] ⇌ O=C(O)C1CCCCC1C1CO1	-120.3	-83.0
O=C(O)C1C=CCCC1C1CO1 + ClCl ⇌ O=C(O)C1(Cl)C=CCCC1C1CO1 + Cl	-113.2	-109.8
O=C(O)C1C=CCCC1C1CO1 + O ⇌ O=C(O)C1C(O)CCCC1C1CO1	-49.6	-2.8
O=C(O)C1C=CCCC1c1ccncc1 + O ⇌ O=C(O)C1CC(O)CCC1c1ccncc1	-45.3	2.5
O=C(O)C1C=CCCC1c1ccncc1 + Cl ⇌ O=C(O)C1C(Cl)CCCC1c1ccncc1	-66.5	-20.0
O=C(O)C1C=CCCC1c1ccncc1 ⇌ C1=CCC(c2ccncc2)CC1 + O=C=O	-25.7	-71.2
O=C(O)C1C=CCCC1c1ccncc1 + ClCl ⇌ O=C(O)C1C=CCCC1c1ccnc(Cl)c1 + Cl	-130.3	-127.2
O=C(O)C1C=CCCC1c1ccncc1 + C ⇌ CC1C=CCCC1c1ccncc1 + O=CO	34.6	26.1
O=C(O)C1C=CCCC1c1ccncc1 + O[N+](=O)[O-] ⇌ O=C(O)C1C=CCCC1c1ccnc([N+](=O)[O-])c1 + O	-123.7	-116.8
O=C(O)C1C=CCCC1c1ccncc1 + Br ⇌ O=C(O)C1C(Br)CCCC1c1ccncc1	-74.4	-27.4
O=C(O)C1C=CCCC1c1ccncc1 + [H][H] ⇌ O=C(O)C1CCCCC1c1ccncc1	-121.8	-84.2
O=C(O)C1CCC=CC1B(O)O + Br ⇌ O=C(O)C1CCC(Br)CC1B(O)O	-75.0	-29.0
O=C(O)C1CCC=CC1B(O)O + Cl ⇌ O=C(O)C1CCCC(Cl)C1B(O)O	-68.1	-20.6
O=C(O)C1CCC=CC1B(O)O + Cl ⇌ O=C(O)C1CCC(Cl)CC1B(O)O	-62.8	-18.1
O=C(O)C1CCC=CC1B(O)O + ClCl ⇌ O=C(O)C1CC(Cl)C=CC1B(O)O + Cl	-130.9	-127.1
O=C(O)C1CCC=CC1B(O)O + CO ⇌ COC(=O)C1CCC=CC1B(O)O + O	-22.4	-16.2
O=C(O)C1CCC=CC1B(O)O + BrBr ⇌ O=C(O)C1CCC(Br)C(Br)C1B(O)O	-120.8	-70.0
O=C(O)C1CCC=CC1B(O)O + CN ⇌ CNC(=O)C1CCC=CC1B(O)O + O	-37.5	-33.2
O=C(O)C1CCC=CC1B(O)O + [H][H] ⇌ O=C(O)C1CCCCC1B(O)O	-109.3	-72.3
O=C(O)CC1C=CCCC1 + Cl ⇌ O=C(O)CC1CCCC(Cl)C1	-66.6	-19.9
O=C(O)CC1C=CCCC1 + C ⇌ CC(=O)O + CC1C=CCCC1	10.7	0.2
O=C(O)CC1C=CCCC1 + CN ⇌ CNC(=O)CC1C=CCCC1 + O	-27.1	-25.5
O=C(O)CC1C=CCCC1 ⇌ CC1C=CCCC1 + O=C=O	-27.3	-71.3
O=C(O)CC1C=CCCC1 + CO ⇌ COC(=O)CC1C=CCCC1 + O	-20.3	-15.1
O=C(O)CC1C=CCCC1 + C ⇌ CCC1C=CCCC1 + O=CO	43.1	35.2
O=C(O)CC1C=CCCC1 + [H][H] ⇌ O=C(O)CC1CCCCC1	-120.3	-82.3
O=C(O)CC1C=CCCC1 + BrBr ⇌ O=C(O)CC1CCCC(Br)C1Br	-131.0	-80.1